## Conformers, computed (gas phase, atoms numbered as in the SMILES, hydrogens last, from a machine-learned potential, ±0.1 kcal/mol)

### C=C/C(=C(/O)c1cc(C#N)ccc1C=O)C1CCCCC1

conformer: shape | energy above the lowest (kcal/mol)
1: C1-C2-C3-C4 168°; C3-C4-O5-H25 -126°; C3-C4-C6-C7 -56°; C12-C13-C14-O15 -165°; C2-C3-C16-C17 117°; C3 on C16 equatorial; hydrogen bond O5-H···O15 1.82 Å | 0.00
2: C1-C2-C3-C4 170°; C3-C4-O5-H25 169°; C3-C4-C6-C7 117°; C12-C13-C14-O15 -8°; C2-C3-C16-C17 118°; C3 on C16 equatorial | 0.11
3: C1-C2-C3-C4 -47°; C3-C4-O5-H25 -5°; C3-C4-C6-C7 122°; C12-C13-C14-O15 -11°; C2-C3-C16-C17 -46°; C3 on C16 equatorial | 0.95
4: C1-C2-C3-C4 175°; C3-C4-O5-H25 -177°; C3-C4-C6-C7 95°; C12-C13-C14-O15 -1°; C2-C3-C16-C17 -60°; C3 on C16 equatorial | 1.01
5: C1-C2-C3-C4 -77°; C3-C4-O5-H25 112°; C3-C4-C6-C7 73°; C12-C13-C14-O15 163°; C2-C3-C16-C17 -59°; C3 on C16 equatorial; hydrogen bond O5-H···O15 1.94 Å | 2.93

### CC(C)[C@@H]1C=C(CC(=O)O)C1

1: C1-C2-C4-C5 170°; C5-C6-C7-C8 -120°; C6-C7-C8-O9 5°; C7-C8-O10-H23 -179° | 0.00
2: C1-C2-C4-C5 -66°; C5-C6-C7-C8 120°; C6-C7-C8-O9 1°; C7-C8-O10-H23 180° | 0.11
3: C1-C2-C4-C5 -66°; C5-C6-C7-C8 -113°; C6-C7-C8-O9 119°; C7-C8-O10-H23 180° | 0.42
4: C1-C2-C4-C5 171°; C5-C6-C7-C8 119°; C6-C7-C8-O9 91°; C7-C8-O10-H23 177° | 0.53
5: C1-C2-C4-C5 43°; C5-C6-C7-C8 -119°; C6-C7-C8-O9 0°; C7-C8-O10-H23 -180° | 0.78

### COc1ccc(CSC(=O)COC(F)(F)F)cc1

1: C1-O2-C3-C4 -180°; C5-C6-C7-S8 88°; C6-C7-S8-C9 -179°; C7-S8-C9-O10 1°; S8-C9-C11-O12 8° | 0.00
2: C1-O2-C3-C4 0°; C5-C6-C7-S8 95°; C6-C7-S8-C9 178°; C7-S8-C9-O10 -1°; S8-C9-C11-O12 12° | 0.07
3: C1-O2-C3-C4 0°; C5-C6-C7-S8 80°; C6-C7-S8-C9 83°; C7-S8-C9-O10 7°; S8-C9-C11-O12 -164° | 0.68
4: C1-O2-C3-C4 0°; C5-C6-C7-S8 -86°; C6-C7-S8-C9 179°; C7-S8-C9-O10 -2°; S8-C9-C11-O12 171° | 1.46
5: C1-O2-C3-C4 -1°; C5-C6-C7-S8 92°; C6-C7-S8-C9 180°; C7-S8-C9-O10 4°; S8-C9-C11-O12 -159° | 1.84

### CCOC[C@@H](O)c1cc(C)cnc1N(/C=N/c1ccns1)C(C)=O

1: C1-C2-O3-C4 -179°; C2-O3-C4-C5 87°; O3-C4-C5-O6 57°; C4-C5-O6-H33 -41°; C4-C5-C7-C8 -69°; hydrogen bond O6-H···O3 2.25 Å | 0.00
2: C1-C2-O3-C4 83°; C2-O3-C4-C5 90°; O3-C4-C5-O6 52°; C4-C5-O6-H33 -36°; C4-C5-C7-C8 104°; hydrogen bond O6-H···O3 2.16 Å | 4.37
3: C1-C2-O3-C4 179°; C2-O3-C4-C5 -171°; O3-C4-C5-O6 55°; C4-C5-O6-H33 -44°; C4-C5-C7-C8 76°; hydrogen bond O6-H···O3 2.16 Å | 6.66
4: C1-C2-O3-C4 69°; C2-O3-C4-C5 153°; O3-C4-C5-O6 171°; C4-C5-O6-H33 161°; C4-C5-C7-C8 102°; hydrogen bond O6-H···N16 2.25 Å | 6.92
5: C1-C2-O3-C4 175°; C2-O3-C4-C5 71°; O3-C4-C5-O6 -90°; C4-C5-O6-H33 -74°; C4-C5-C7-C8 -127° | 7.21

### CCOC[C@@H](O)c1cc(C)cnc1N(/C=N\c1ccns1)C(C)=O

1: C1-C2-O3-C4 168°; C2-O3-C4-C5 95°; O3-C4-C5-O6 -61°; C4-C5-O6-H33 -166°; C4-C5-C7-C8 90° | 0.00
2: C1-C2-O3-C4 178°; C2-O3-C4-C5 178°; O3-C4-C5-O6 -72°; C4-C5-O6-H33 53°; C4-C5-C7-C8 -147° | 1.45
3: C1-C2-O3-C4 -167°; C2-O3-C4-C5 177°; O3-C4-C5-O6 -26°; C4-C5-O6-H33 19°; C4-C5-C7-C8 112°; hydrogen bond O6-H···O3 1.93 Å | 2.54
4: C1-C2-O3-C4 -178°; C2-O3-C4-C5 -176°; O3-C4-C5-O6 79°; C4-C5-O6-H33 -168°; C4-C5-C7-C8 -61°; hydrogen bond O6-H···O24 2.25 Å | 2.63
5: C1-C2-O3-C4 -180°; C2-O3-C4-C5 -176°; O3-C4-C5-O6 54°; C4-C5-O6-H33 -43°; C4-C5-C7-C8 16°; hydrogen bond O6-H···O3 2.11 Å | 3.24

### CN[C@@H](NCc1ccc2ccccc2c1)c1nnno1

1: C1-N2-C3-N4 61°; N2-C3-N4-C5 -154°; C3-N4-C5-C6 -53°; N4-C5-C6-C7 -64°; N2-C3-C16-N17 -71° | 0.00
2: C1-N2-C3-N4 70°; N2-C3-N4-C5 -168°; C3-N4-C5-C6 67°; N4-C5-C6-C7 53°; N2-C3-C16-N17 -116° | 0.43
3: C1-N2-C3-N4 177°; N2-C3-N4-C5 -65°; C3-N4-C5-C6 -55°; N4-C5-C6-C7 -74°; N2-C3-C16-N17 138° | 0.52
4: C1-N2-C3-N4 72°; N2-C3-N4-C5 -177°; C3-N4-C5-C6 68°; N4-C5-C6-C7 60°; N2-C3-C16-N17 118° | 0.74
5: C1-N2-C3-N4 163°; N2-C3-N4-C5 -173°; C3-N4-C5-C6 -179°; N4-C5-C6-C7 -66°; N2-C3-C16-N17 -99° | 1.70